## Reaction enthalpies from bond strengths, computed (isolated molecules, 298.15 K, bond dissociation enthalpies in kJ/mol, ±2 kJ/mol)

CC(C)C1CNC1 + chloromethane (CCl) -> CC1CNC1 + CC(C)Cl
Broken: C-C in CC(C)C1CNC1 378, C-Cl in chloromethane (CCl) 350
Formed: C-C in CC1CNC1 383, C-Cl in CC(C)Cl 357
ΔH = 728 - 740 = -12 kJ/mol

CC(C)C1CNCOC1 + chloromethane (CCl) -> CC(C)(C)C1CNCOC1 + hydrogen chloride (Cl)
Broken: C-H in CC(C)C1CNCOC1 404, C-Cl in chloromethane (CCl) 350
Formed: C-C in CC(C)(C)C1CNCOC1 357, H-Cl in hydrogen chloride (Cl) 431
ΔH = 754 - 788 = -34 kJ/mol

CC(C)C1NCCCS1 + hydrogen sulfide (S) -> CC(C)S + C1CNCSC1
Broken: C-C in CC(C)C1NCCCS1 333, S-H in hydrogen sulfide (S) 380
Formed: C-S in CC(C)S 308, C-H in C1CNCSC1 379
ΔH = 713 - 687 = 26 kJ/mol